Enthalpies of homolysis, computed (isolated molecules, 298.15 K, some bonds left out, ±0.5 kcal/mol)

**CCc1cc(OC(C)=O)cc(C(=O)O)n1**

bond	radicals formed	enthalpy of homolysis (kcal/mol)
C-C	[CH3] + [CH2]c1cc(OC(C)=O)cc(C(=O)O)n1	79.8
C-O	CCc1cc([O])cc(C(=O)O)n1 + C[C]=O	83.8
C-H	C[CH]c1cc(OC(C)=O)cc(C(=O)O)n1 + [H]	88.3
C-C	CCc1cc(O[C]=O)cc(C(=O)O)n1 + [CH3]	94.2
C-H	[CH2]C(=O)Oc1cc(CC)nc(C(=O)O)c1 + [H]	98.5
C-O	CCc1c[c]cc(C(=O)O)n1 + CC([O])=O	100.2
C-C	[CH2]C + CC(=O)Oc1c[c]nc(C(=O)O)c1	101.8
C-H	[CH2]Cc1cc(OC(C)=O)cc(C(=O)O)n1 + [H]	102.3
C-C	CCc1cc(OC(C)=O)c[c]n1 + O=[C]O	102.9
O-H	CCc1cc(OC(C)=O)cc(C([O])=O)n1 + [H]	112.9
C-O	CCc1cc(OC(C)=O)cc([C]=O)n1 + [OH]	113.2
C-H	CCc1[c]c(OC(C)=O)cc(C(=O)O)n1 + [H]	113.8
C-H	CCc1cc(OC(C)=O)[c]c(C(=O)O)n1 + [H]	117.3

**C#CC(O)=CC(=O)CS(C)=O**

bond	radicals formed	enthalpy of homolysis (kcal/mol)
C-S	C#CC(O)=CC([CH2])=O + C[S]=O	47.1
C-S	C#CC(O)=CC(=O)C[S]=O + [CH3]	55.4
C-C	C#CC(O)=C[C]=O + [CH2]S(C)=O	88.0
O-H	C#CC([O])=CC(=O)CS(C)=O + [H]	95.1
C-H	C#CC(O)=CC(=O)[CH]S(C)=O + [H]	96.0
C-H	C#CC(O)=CC(=O)CS([CH2])=O + [H]	101.8
C-O	C#C[C]=CC(=O)CS(C)=O + [OH]	107.8
C-C	[CH]=C(O)C#C + CS(=O)C[C]=O	110.0
C-H	C#CC(O)=[C]C(=O)CS(C)=O + [H]	116.0
C-H	[C]#CC(O)=CC(=O)CS(C)=O + [H]	134.1

**CC(C)C1CCO1**

bond	radicals formed	enthalpy of homolysis (kcal/mol)
C-C	C[CH]C + [CH]1CCO1	87.4
C-H	CC(C)[C]1CCO1 + [H]	94.8
C-H	CC(C)C1C[CH]O1 + [H]	95.2
C-H	C[C](C)C1CCO1 + [H]	97.3
C-H	[CH2]C(C)C1CCO1 + [H]	101.9
C-H	CC(C)C1[CH]CO1 + [H]	101.9

**CC(CC=O)CCC=O**

bond	radicals formed	enthalpy of homolysis (kcal/mol)
C-C	C[CH]CCC=O + [CH2]C=O	81.6
C-C	[CH2]C(C)CC=O + [CH2]C=O	83.2
C-C	[CH2]CC(C)CC=O + [CH]=O	83.7
C-C	[CH2]C(C)CCC=O + [CH]=O	84.2
C-C	[CH3] + O=CC[CH]CCC=O	87.6
C-C	C[CH]CC=O + [CH2]CC=O	88.0
C-H	CC([CH]C=O)CCC=O + [H]	89.9
C-H	CC(C[C]=O)CCC=O + [H]	90.0
C-H	CC(CC=O)CC[C]=O + [H]	90.0
C-H	CC(C[CH]C=O)CC=O + [H]	91.4
C-H	CC([CH]CC=O)CC=O + [H]	100.1
C-H	[CH2]C(CC=O)CCC=O + [H]	101.8